Conformers, computed (gas phase, atoms numbered as in the SMILES, hydrogens last, machine-learned potential, ±0.4 kJ/mol)

**COC(=O)[C@@H]1CC[C@@]23CCCO[C@@H]2[C@]3(S(=O)(=O)Nc2ncco2)C1**

conformer,shape,relative energy (kJ/mol)
1,C1-O2-C3-O4 1°; O2-C3-C5-C6 -155°; C13-C14-S15-O16 152°; C14-S15-N18-C19 85°; S15-N18-C19-N20 143°,0.00
2,C1-O2-C3-O4 -1°; O2-C3-C5-C6 -76°; C13-C14-S15-O16 17°; C14-S15-N18-C19 89°; S15-N18-C19-N20 135°,0.53
3,C1-O2-C3-O4 1°; O2-C3-C5-C6 -165°; C13-C14-S15-O16 18°; C14-S15-N18-C19 91°; S15-N18-C19-N20 135°,5.17
4,C1-O2-C3-O4 1°; O2-C3-C5-C6 -160°; C13-C14-S15-O16 17°; C14-S15-N18-C19 89°; S15-N18-C19-N20 138°,5.19
5,C1-O2-C3-O4 1°; O2-C3-C5-C6 65°; C13-C14-S15-O16 17°; C14-S15-N18-C19 90°; S15-N18-C19-N20 133°,13.36

**COC(=O)[C@@H]1CC[C@@]23CCCO[C@H]2[C@@]3(S(=O)(=O)Nc2ncco2)C1**

conformer,shape,relative energy (kJ/mol)
1,C1-O2-C3-O4 -1°; O2-C3-C5-C6 -67°; C13-C14-S15-O16 -37°; C14-S15-N18-C19 84°; S15-N18-C19-N20 -46°,0.00
2,C1-O2-C3-O4 0°; O2-C3-C5-C6 -65°; C13-C14-S15-O16 -35°; C14-S15-N18-C19 96°; S15-N18-C19-N20 132°,0.12
3,C1-O2-C3-O4 1°; O2-C3-C5-C6 -154°; C13-C14-S15-O16 -36°; C14-S15-N18-C19 83°; S15-N18-C19-N20 -44°,0.49
4,C1-O2-C3-O4 1°; O2-C3-C5-C6 -161°; C13-C14-S15-O16 -164°; C14-S15-N18-C19 -87°; S15-N18-C19-N20 37°,1.00

**COC(=O)[C@@H]1CC[C@]23CCCO[C@@H]2[C@]3(S(=O)(=O)Nc2ncco2)C1**

conformer,shape,relative energy (kJ/mol)
1,C1-O2-C3-O4 0°; O2-C3-C5-C6 -167°; C13-C14-S15-O16 159°; C14-S15-N18-C19 91°; S15-N18-C19-N20 135°,0.00
2,C1-O2-C3-O4 0°; O2-C3-C5-C6 55°; C13-C14-S15-O16 160°; C14-S15-N18-C19 83°; S15-N18-C19-N20 -33°,6.43
3,C1-O2-C3-O4 0°; O2-C3-C5-C6 85°; C13-C14-S15-O16 37°; C14-S15-N18-C19 -93°; S15-N18-C19-N20 -131°,10.39
4,C1-O2-C3-O4 -1°; O2-C3-C5-C6 -74°; C13-C14-S15-O16 35°; C14-S15-N18-C19 114°; S15-N18-C19-N20 124°,13.54
5,C1-O2-C3-O4 1°; O2-C3-C5-C6 -168°; C13-C14-S15-O16 23°; C14-S15-N18-C19 97°; S15-N18-C19-N20 131°,13.70

**CC[P@@H]OC**

conformer,shape,relative energy (kJ/mol)
1,C1-C2-P3-O4 -49°; C2-P3-O4-C5 -169°,0.00
2,C1-C2-P3-O4 75°; C2-P3-O4-C5 -162°,0.60
3,C1-C2-P3-O4 -50°; C2-P3-O4-C5 -106°,1.31
4,C1-C2-P3-O4 -165°; C2-P3-O4-C5 -164°,2.15
5,C1-C2-P3-O4 -164°; C2-P3-O4-C5 -114°,3.35

**CCC(C)(C)[C@@H]1C[C@@H](C)N[C@@H]1[P@](C/C=N\O)CC(N)=O**

conformer,shape,relative energy (kJ/mol)
1,C1-C2-C3-C4 -177°; C2-C3-C6-C7 -60°; N10-C11-P12-C13 55°; C11-P12-C13-C14 170°; P12-C13-C14-N15 111°; hydrogen bond N19-H···O16 1.98 Å,0.00
2,C1-C2-C3-C4 65°; C2-C3-C6-C7 -63°; N10-C11-P12-C13 58°; C11-P12-C13-C14 -177°; P12-C13-C14-N15 -87°,4.71
3,C1-C2-C3-C4 57°; C2-C3-C6-C7 178°; N10-C11-P12-C13 52°; C11-P12-C13-C14 75°; P12-C13-C14-N15 -104°,4.81
4,C1-C2-C3-C4 -77°; C2-C3-C6-C7 52°; N10-C11-P12-C13 156°; C11-P12-C13-C14 -173°; P12-C13-C14-N15 -89°; hydrogen bond N19-H···N10 2.03 Å,6.19
5,C1-C2-C3-C4 52°; C2-C3-C6-C7 49°; N10-C11-P12-C13 55°; C11-P12-C13-C14 65°; P12-C13-C14-N15 85°,11.18

**COC/C=C/OCCl**

conformer,shape,relative energy (kJ/mol)
1,C1-O2-C3-C4 -68°; O2-C3-C4-C5 120°; C4-C5-O6-C7 -2°; C5-O6-C7-Cl8 75°,0.00
2,C1-O2-C3-C4 -72°; O2-C3-C4-C5 116°; C4-C5-O6-C7 6°; C5-O6-C7-Cl8 -78°,1.07
3,C1-O2-C3-C4 -180°; O2-C3-C4-C5 -1°; C4-C5-O6-C7 6°; C5-O6-C7-Cl8 -77°,2.99
4,C1-O2-C3-C4 177°; O2-C3-C4-C5 118°; C4-C5-O6-C7 -5°; C5-O6-C7-Cl8 77°,3.00
5,C1-O2-C3-C4 179°; O2-C3-C4-C5 1°; C4-C5-O6-C7 -175°; C5-O6-C7-Cl8 -73°,5.77